Deprotonation enthalpies, computed (isolated molecules, 298.15 K, machine-learned potential, ±2 kJ/mol)

**FCCOc1ccn[nH]1**

ion formed: atom; deprotonation enthalpy (kJ/mol)
- FCCOc1ccn[n-]1: N; 1454

**C#CCC=NCc1cccs1**

- [C-]#CCC=NCc1cccs1: C; 1565